## Bonds broken and formed (calculated, gas phase, 298.15 K, bond dissociation enthalpies in kJ/mol, ±2 kJ/mol)

CSC1CCN([N+](=O)[O-])C(=O)C1 + Cl → CSC1CCN(Cl)C(=O)C1 + O=[NH+][O-]; broken N-N in CSC1CCN([N+](=O)[O-])C(=O)C1 187.2, Cl-H in Cl 431.1; formed N-Cl in CSC1CCN(Cl)C(=O)C1 264.4, N-H in O=[NH+][O-] 294.5; ΔH 618.3 - 558.9 = 59.4 kJ/mol

CSN1CCC(C#N)CC1=O + O → N#CO + CSN1CCCCC1=O; broken C-C in CSN1CCC(C#N)CC1=O 495.5, O-H in O 496.4; formed C-O in N#CO 491.9, C-H in CSN1CCCCC1=O 414.8; ΔH 991.9 - 906.7 = 85.2 kJ/mol